Reaction enthalpies from bond strengths (computed, isolated molecules, 298.15 K, bond dissociation enthalpies in kJ/mol, from a machine-learned potential, ±2 kJ/mol):

FCCc1ccccc1 + chloromethane, CCl -> methane, C + FCCc1ccccc1Cl: ΔH -23.8 kJ/mol
  broken: H-C in FCCc1ccccc1 471.4, C-Cl in chloromethane, CCl 349.7
  formed: H-C in methane, C 438.0, C-Cl in FCCc1ccccc1Cl 406.9